Enthalpies of homolysis (calculated, isolated molecules, 298.15 K, from a machine-learned potential, ±2 kJ/mol):

CC(C)(C)c1ncccc1[N+](=O)[O-]:

bond: radicals formed; enthalpy of homolysis (kJ/mol)
- C-H: CC(C)(C)c1ncc[c]c1[N+](=O)[O-] + hydrogen atom, [H]; 478
- C-H: CC(C)(C)c1nc[c]cc1[N+](=O)[O-] + hydrogen atom, [H]; 478
- C-H: CC(C)(C)c1n[c]ccc1[N+](=O)[O-] + hydrogen atom, [H]; 448
- C-H: [CH2]C(C)(C)c1ncccc1[N+](=O)[O-] + hydrogen atom, [H]; 421
- C-C: tert-butyl radical, C[C](C)C + O=[N+]([O-])c1[c]nccc1; 384
- C-C: methyl radical, [CH3] + C[C](C)c1ncccc1[N+](=O)[O-]; 309
- C-N: CC(C)(C)c1[c]cccn1 + O=[N+][O-]; 269

CC(C)c1cccnc1C(=O)O:

- C-H: CC(C)c1c[c]cnc1C(=O)O + hydrogen atom, [H]; 476
- O-H: CC(C)c1cccnc1C([O])=O + hydrogen atom, [H]; 470
- C-O: CC(C)c1cccnc1[C]=O + hydroxyl radical, [OH]; 470
- C-H: CC(C)c1[c]ccnc1C(=O)O + hydrogen atom, [H]; 466
- C-H: CC(C)c1cc[c]nc1C(=O)O + hydrogen atom, [H]; 456
- C-C: isopropyl radical, C[CH]C + O=C(O)c1[c]cccn1; 429
- C-H: [CH2]C(C)c1cccnc1C(=O)O + hydrogen atom, [H]; 424
- C-C: CC(C)c1[c]nccc1 + O=[C]O; 418
- C-H: C[C](C)c1cccnc1C(=O)O + hydrogen atom, [H]; 379
- C-C: methyl radical, [CH3] + C[CH]c1cccnc1C(=O)O; 319

CC(C)c1cccnc1C(C)(C)C:

- C-H: CC(C)c1c[c]cnc1C(C)(C)C + hydrogen atom, [H]; 473
- C-H: CC(C)c1[c]ccnc1C(C)(C)C + hydrogen atom, [H]; 462
- C-H: CC(C)c1cc[c]nc1C(C)(C)C + hydrogen atom, [H]; 445
- C-H: [CH2]C(C)c1cccnc1C(C)(C)C + hydrogen atom, [H]; 424
- C-H: [CH2]C(C)(C)c1ncccc1C(C)C + hydrogen atom, [H]; 416
- C-H: C[C](C)c1cccnc1C(C)(C)C + hydrogen atom, [H]; 394
- C-C: isopropyl radical, C[CH]C + CC(C)(C)c1[c]cccn1; 392
- C-C: CC(C)c1[c]nccc1 + tert-butyl radical, C[C](C)C; 371
- C-C: C[C](C)c1ncccc1C(C)C + methyl radical, [CH3]; 321
- C-C: methyl radical, [CH3] + C[CH]c1cccnc1C(C)(C)C; 319

CC(C)c1cccnc1C(C)C:

- C-H: CC(C)c1c[c]cnc1C(C)C + hydrogen atom, [H]; 473
- C-H: CC(C)c1[c]ccnc1C(C)C + hydrogen atom, [H]; 462
- C-H: CC(C)c1cc[c]nc1C(C)C + hydrogen atom, [H]; 447
- C-H: [CH2]C(C)c1ncccc1C(C)C + hydrogen atom, [H]; 427
- C-H: [CH2]C(C)c1cccnc1C(C)C + hydrogen atom, [H]; 424
- C-C: isopropyl radical, C[CH]C + CC(C)c1[c]cccn1; 414
- C-C: CC(C)c1[c]nccc1 + isopropyl radical, C[CH]C; 397
- C-H: C[C](C)c1ncccc1C(C)C + hydrogen atom, [H]; 382
- C-H: C[C](C)c1cccnc1C(C)C + hydrogen atom, [H]; 379
- C-C: C[CH]c1ncccc1C(C)C + methyl radical, [CH3]; 322
- C-C: methyl radical, [CH3] + C[CH]c1cccnc1C(C)C; 319

CC(C)c1cccnc1C=O:

- C-H: CC(C)c1c[c]cnc1C=O + hydrogen atom, [H]; 473
- C-H: CC(C)c1[c]ccnc1C=O + hydrogen atom, [H]; 465
- C-H: CC(C)c1cc[c]nc1C=O + hydrogen atom, [H]; 451
- C-H: [CH2]C(C)c1cccnc1C=O + hydrogen atom, [H]; 427
- C-C: isopropyl radical, C[CH]C + O=Cc1[c]cccn1; 425
- C-H: CC(C)c1cccnc1[C]=O + hydrogen atom, [H]; 387
- C-C: CC(C)c1[c]nccc1 + formyl radical, [CH]=O; 382
- C-H: C[C](C)c1cccnc1C=O + hydrogen atom, [H]; 374
- C-C: methyl radical, [CH3] + C[CH]c1cccnc1C=O; 316

CC(C)c1cccnc1CO:

- C-H: CC(C)c1c[c]cnc1CO + hydrogen atom, [H]; 476
- C-H: CC(C)c1[c]ccnc1CO + hydrogen atom, [H]; 466
- C-H: CC(C)c1cc[c]nc1CO + hydrogen atom, [H]; 454
- O-H: CC(C)c1cccnc1C[O] + hydrogen atom, [H]; 451
- C-H: [CH2]C(C)c1cccnc1CO + hydrogen atom, [H]; 424
- C-C: isopropyl radical, C[CH]C + OCc1[c]cccn1; 422
- C-C: CC(C)c1[c]nccc1 + [CH2]O; 403
- C-H: C[C](C)c1cccnc1CO + hydrogen atom, [H]; 377
- C-O: [CH2]c1ncccc1C(C)C + hydroxyl radical, [OH]; 360
- C-H: CC(C)c1cccnc1[CH]O + hydrogen atom, [H]; 336
- C-C: methyl radical, [CH3] + C[CH]c1cccnc1CO; 318

CC(C)c1cccnc1Cc1ccccc1:

- C-H: CC(C)c1c[c]cnc1Cc1ccccc1 + hydrogen atom, [H]; 473
- C-H: CC(C)c1cccnc1Cc1cc[c]cc1 + hydrogen atom, [H]; 472
- C-H: CC(C)c1cccnc1Cc1c[c]ccc1 + hydrogen atom, [H]; 470
- C-H: CC(C)c1cccnc1Cc1[c]cccc1 + hydrogen atom, [H]; 470
- C-H: CC(C)c1[c]ccnc1Cc1ccccc1 + hydrogen atom, [H]; 464
- C-H: CC(C)c1cc[c]nc1Cc1ccccc1 + hydrogen atom, [H]; 449
- C-H: [CH2]C(C)c1cccnc1Cc1ccccc1 + hydrogen atom, [H]; 426
- C-C: isopropyl radical, C[CH]C + [c]1cccnc1Cc1ccccc1; 424
- C-C: [CH2]c1ncccc1C(C)C + phenyl radical, [c]1ccccc1; 393
- C-H: C[C](C)c1cccnc1Cc1ccccc1 + hydrogen atom, [H]; 383
- C-C: CC(C)c1[c]nccc1 + benzyl radical, [CH2]c1ccccc1; 361
- C-H: CC(C)c1cccnc1[CH]c1ccccc1 + hydrogen atom, [H]; 352
- C-C: methyl radical, [CH3] + C[CH]c1cccnc1Cc1ccccc1; 322

CC(C)c1cccnc1F:

- C-F: CC(C)c1[c]nccc1 + fluorine atom, [F]; 524
- C-H: CC(C)c1c[c]cnc1F + hydrogen atom, [H]; 479
- C-H: CC(C)c1[c]ccnc1F + hydrogen atom, [H]; 470
- C-H: CC(C)c1cc[c]nc1F + hydrogen atom, [H]; 456
- C-C: isopropyl radical, C[CH]C + Fc1[c]cccn1; 431
- C-H: [CH2]C(C)c1cccnc1F + hydrogen atom, [H]; 428
- C-H: C[C](C)c1cccnc1F + hydrogen atom, [H]; 405
- C-C: methyl radical, [CH3] + C[CH]c1cccnc1F; 318